Computed reaction thermochemistry (gas phase, 298.15 K, ±3 kJ/mol):

| reaction | reaction enthalpy (kJ/mol) | Gibbs energy of reaction (kJ/mol) | log10 K |
| --- | --- | --- | --- |
| O=CC(C=CO)c1ccc(Cl)cc1 + C → Cc1ccc(Cl)cc1 + O=CCC=CO | 13 | 1 | -0.1 |
| O=CC(C=CO)c1ccc(Cl)cc1 + O[N+](=O)[O-] → O=CC(C=CO)c1ccc(Cl)cc1[N+](=O)[O-] + O | -107 | -99 | 17.4 |
| O=CC(C=CS)OC(F)(F)F + O → O=CC(CC(O)S)OC(F)(F)F | -46 | -1 | 0.2 |
| O=CC(C=CS)OC(F)(F)F + O → OC(O)C(C=CS)OC(F)(F)F | -39 | 7 | -1.2 |